**Calculated reaction enthalpies from bond strengths (isolated molecules, 298.15 K, bond dissociation enthalpies in kJ/mol, ±2 kJ/mol)**

N#CCC(=O)Nc1cccc(Br)c1 + methane, C → CNc1cccc(Br)c1 + N#CCC=O: ΔH 118 kJ/mol
  broken: N-C in N#CCC(=O)Nc1cccc(Br)c1 366, C-H in methane, C 438
  formed: N-C in CNc1cccc(Br)c1 306, C-H in N#CCC=O 380